**Proton affinities, computed (isolated molecules, 298.15 K, from a machine-learned potential, ±0.03 eV)**

CC(=O)Oc1cc([N+](=O)[O-])ccc1[N+](=O)[O-]

| ion formed | atom | proton affinity (eV) |
| --- | --- | --- |
| CC(=[OH+])Oc1cc([N+](=O)[O-])ccc1[N+](=O)[O-] | O | 8.117 |

N#Cc1cccc2cc(Cc3ccccc3)[nH]c12

| ion formed | atom | proton affinity (eV) |
| --- | --- | --- |
| [NH+]#Cc1cccc2cc(Cc3ccccc3)[nH]c12 | N | 8.698 |

COC(=O)c1ncccc1C(F)(F)F

| ion formed | atom | proton affinity (eV) |
| --- | --- | --- |
| COC(=O)c1[nH+]cccc1C(F)(F)F | N | 9.468 |
| COC(=[OH+])c1ncccc1C(F)(F)F | O | 9.006 |

CC(O)C(=O)OCF

| ion formed | atom | proton affinity (eV) |
| --- | --- | --- |
| CC(O)C(=[OH+])OCF | O | 8.441 |
| CC([OH2+])C(=O)OCF | O | 8.155 |
| CC(O)C(=O)[OH+]CF | O | 7.673 |